# Computed conformers (isolated molecules, atoms numbered as in the SMILES, hydrogens last, from a machine-learned potential, ±0.1 kcal/mol)

## C1OC[C@H](C2CC2)O1

conformer	shape	ΔE (kcal/mol)
1	C3-C4-C5-C6 -144°	0.00
2	C3-C4-C5-C6 94°	0.04
3	C3-C4-C5-C6 90°	0.29
4	C3-C4-C5-C6 -43°	1.94

## CO[C@](O)(Cl)Cc1ccco1

conformer	shape	ΔE (kcal/mol)
1	C1-O2-C3-O4 50°; O2-C3-O4-H15 169°; O2-C3-C6-C7 175°; C3-C6-C7-C8 -124°	0.00
2	C1-O2-C3-O4 50°; O2-C3-O4-H15 179°; O2-C3-C6-C7 -176°; C3-C6-C7-C8 78°	0.84
3	C1-O2-C3-O4 51°; O2-C3-O4-H15 83°; O2-C3-C6-C7 -62°; C3-C6-C7-C8 115°	1.66
4	C1-O2-C3-O4 -180°; O2-C3-O4-H15 -40°; O2-C3-C6-C7 -55°; C3-C6-C7-C8 -87°	1.68
5	C1-O2-C3-O4 52°; O2-C3-O4-H15 75°; O2-C3-C6-C7 -69°; C3-C6-C7-C8 -88°	2.29